Conformers of O=C(Oc1ccccc1)/C(=N/[C@H]1CC[C@@H](/C=N/O)C1)c1nnon1, calculated (gas phase, atoms numbered as in the SMILES, hydrogens last, from a machine-learned potential, ±0.1 kcal/mol)

conformer	shape	relative energy (kcal/mol)
1	O1-C2-O3-C4 4°; C2-O3-C4-C5 -61°; O1-C2-C10-N11 -167°; C10-N11-C12-C13 139°; C14-C15-C16-N17 -127°	0.00
2	O1-C2-O3-C4 1°; C2-O3-C4-C5 -60°; O1-C2-C10-N11 -159°; C10-N11-C12-C13 141°; C14-C15-C16-N17 -123°	0.96
3	O1-C2-O3-C4 2°; C2-O3-C4-C5 -122°; O1-C2-C10-N11 23°; C10-N11-C12-C13 139°; C14-C15-C16-N17 -121°	1.70
4	O1-C2-O3-C4 3°; C2-O3-C4-C5 129°; O1-C2-C10-N11 -120°; C10-N11-C12-C13 72°; C14-C15-C16-N17 -8°	2.45